# Conformers (computed, gas phase, atoms numbered as in the SMILES, hydrogens last, machine-learned potential, ±0.1 kcal/mol)

## C1C[C@@H]2CCNC[C@H]2SCN1

{"conformer": "1", "shape": "C2 on C3 equatorial; S9 on C8 equatorial", "delta_e_kcal_per_mol": 0.00}
{"conformer": "2", "shape": "C2 on C3 equatorial; S9 on C8 equatorial", "delta_e_kcal_per_mol": 4.16}
{"conformer": "3", "shape": "differs in other angles", "delta_e_kcal_per_mol": 7.43}

## COCc1nc[nH]n1

{"conformer": "1", "shape": "C1-O2-C3-C4 -74°; O2-C3-C4-N5 83°", "delta_e_kcal_per_mol": 0.00}
{"conformer": "2", "shape": "C1-O2-C3-C4 -178°; O2-C3-C4-N5 79°", "delta_e_kcal_per_mol": 0.49}

## O=CCC(=O)OCc1ccco1

{"conformer": "1", "shape": "O1-C2-C3-C4 -139°; C2-C3-C4-O5 -12°; C3-C4-O6-C7 177°; C4-O6-C7-C8 -81°; O6-C7-C8-C9 94°", "delta_e_kcal_per_mol": 0.00}
{"conformer": "2", "shape": "O1-C2-C3-C4 137°; C2-C3-C4-O5 5°; C3-C4-O6-C7 177°; C4-O6-C7-C8 -81°; O6-C7-C8-C9 95°", "delta_e_kcal_per_mol": 0.13}
{"conformer": "3", "shape": "O1-C2-C3-C4 0°; C2-C3-C4-O5 96°; C3-C4-O6-C7 177°; C4-O6-C7-C8 83°; O6-C7-C8-C9 -94°", "delta_e_kcal_per_mol": 0.40}
{"conformer": "4", "shape": "O1-C2-C3-C4 -135°; C2-C3-C4-O5 -148°; C3-C4-O6-C7 -179°; C4-O6-C7-C8 81°; O6-C7-C8-C9 -94°", "delta_e_kcal_per_mol": 0.69}
{"conformer": "5", "shape": "O1-C2-C3-C4 -135°; C2-C3-C4-O5 -3°; C3-C4-O6-C7 180°; C4-O6-C7-C8 -178°; O6-C7-C8-C9 -104°", "delta_e_kcal_per_mol": 0.74}

## O=C(N[C@@H]1CN[C@@H]2CCC[C@H]2C1)c1ccccc1

{"conformer": "1", "shape": "O1-C2-N3-C4 4°; C2-N3-C4-C5 -157°; O1-C2-C13-C14 -160°; N3 on C4 axial; C8 on C7 equatorial; C10 on C11 equatorial", "delta_e_kcal_per_mol": 0.00}
{"conformer": "2", "shape": "O1-C2-N3-C4 5°; C2-N3-C4-C5 -79°; O1-C2-C13-C14 156°; N3 on C4 axial; C8 on C7 equatorial; C10 on C11 equatorial", "delta_e_kcal_per_mol": 2.76}
{"conformer": "3", "shape": "O1-C2-N3-C4 4°; C2-N3-C4-C5 -161°; O1-C2-C13-C14 155°; N3 on C4 axial; C8 on C7 equatorial; C10 on C11 equatorial", "delta_e_kcal_per_mol": 3.52}
{"conformer": "4", "shape": "O1-C2-N3-C4 -148°; C2-N3-C4-C5 -179°; O1-C2-C13-C14 42°; N3 on C4 axial; C8 on C7 equatorial; C10 on C11 equatorial", "delta_e_kcal_per_mol": 4.79}

## O=C(N[C@@H]1CN[C@H]2CCC[C@@H]2C1)c1ccccc1

{"conformer": "1", "shape": "O1-C2-N3-C4 2°; C2-N3-C4-C5 -79°; O1-C2-C13-C14 158°; N3 on C4 equatorial; C8 on C7 equatorial; C10 on C11 equatorial", "delta_e_kcal_per_mol": 0.00}
{"conformer": "2", "shape": "O1-C2-N3-C4 6°; C2-N3-C4-C5 -158°; O1-C2-C13-C14 -23°; N3 on C4 equatorial; C8 on C7 equatorial; C10 on C11 equatorial", "delta_e_kcal_per_mol": 0.29}
{"conformer": "3", "shape": "O1-C2-N3-C4 -1°; C2-N3-C4-C5 65°; O1-C2-C13-C14 154°; N3 on C4 equatorial; C8 on C7 equatorial; C10 on C11 equatorial", "delta_e_kcal_per_mol": 1.52}
{"conformer": "4", "shape": "O1-C2-N3-C4 -2°; C2-N3-C4-C5 66°; O1-C2-C13-C14 24°; N3 on C4 equatorial; C8 on C7 equatorial; C10 on C11 equatorial", "delta_e_kcal_per_mol": 2.39}

## O=C(N[C@@H]1CN[C@H]2CCC[C@H]2C1)c1ccccc1

{"conformer": "1", "shape": "O1-C2-N3-C4 -3°; C2-N3-C4-C5 -76°; O1-C2-C13-C14 -156°; N3 on C4 equatorial; C8 on C7 equatorial; C10 on C11 axial", "delta_e_kcal_per_mol": 0.00}
{"conformer": "2", "shape": "O1-C2-N3-C4 -1°; C2-N3-C4-C5 63°; O1-C2-C13-C14 -154°; N3 on C4 equatorial; C8 on C7 equatorial; C10 on C11 axial", "delta_e_kcal_per_mol": 1.88}
{"conformer": "3", "shape": "O1-C2-N3-C4 -2°; C2-N3-C4-C5 63°; O1-C2-C13-C14 -155°; N3 on C4 equatorial; C8 on C7 equatorial; C10 on C11 axial", "delta_e_kcal_per_mol": 3.43}
{"conformer": "4", "shape": "O1-C2-N3-C4 150°; C2-N3-C4-C5 -71°; O1-C2-C13-C14 -43°; N3 on C4 equatorial; C8 on C7 equatorial; C10 on C11 axial", "delta_e_kcal_per_mol": 3.79}
{"conformer": "5", "shape": "O1-C2-N3-C4 -149°; C2-N3-C4-C5 -169°; O1-C2-C13-C14 -134°; N3 on C4 equatorial; C8 on C7 equatorial; C10 on C11 axial", "delta_e_kcal_per_mol": 4.04}